Proton affinities (calculated, isolated molecules, 298.15 K, machine-learned potential, ±0.5 kcal/mol)

**NCc1cc(N)oc1O**

ion formed,atom,proton affinity (kcal/mol)
Nc1cc(C[NH3+])c(O)o1,N,221.8
NCc1cc([NH3+])oc1O,N,210.5

**N#Cc1cnccc1C(F)(F)F**

ion formed,atom,proton affinity (kcal/mol)
N#Cc1c[nH+]ccc1C(F)(F)F,N,201.8
[NH+]#Cc1cnccc1C(F)(F)F,N,185.5

**CC(=O)CC=CC(N)=O**

ion formed,atom,proton affinity (kcal/mol)
CC(=O)CC=CC(N)=[OH+],O,216.1

**NC(=O)C1CCCC1c1ccccc1**

ion formed,atom,proton affinity (kcal/mol)
NC(=[OH+])C1CCCC1c1ccccc1,O,219.0

**CC(=O)CC(=O)NCCN**

ion formed,atom,proton affinity (kcal/mol)
CC(=O)CC(=O)NCC[NH3+],N,235.9